Calculated positions (Å), a relaxed molecule. Atoms in the order of the SMILES, hydrogens last

# CC#C[C@@H]1C(=O)NC(=O)[C@H]1Br

| atom | x (Å) | y (Å) | z (Å) |
| --- | --- | --- | --- |
| C1 | -0.280 | 3.249 | 0.935 |
| C2 | -0.131 | 1.801 | 0.835 |
| C3 | 0.001 | 0.604 | 0.775 |
| C4 | 0.146 | -0.844 | 0.656 |
| C5 | 1.417 | -1.157 | -0.147 |
| O6 | 2.553 | -1.082 | 0.229 |
| N7 | 1.006 | -1.514 | -1.420 |
| C8 | -0.363 | -1.615 | -1.585 |
| O9 | -0.939 | -1.815 | -2.619 |
| C10 | -0.975 | -1.444 | -0.200 |
| Br11 | -1.466 | -3.218 | 0.421 |
| H12 | -0.381 | 3.549 | 1.974 |
| H13 | 0.589 | 3.751 | 0.516 |
| H14 | -1.163 | 3.582 | 0.394 |
| H15 | 0.218 | -1.308 | 1.637 |
| H16 | 1.656 | -1.680 | -2.172 |
| H17 | -1.885 | -0.858 | -0.228 |

Double bonds: C5=O6, C8=O9
Triple bond: C2#C3